Conformers of CC(C)(CC(=O)c1cccs1)[C@@H]1C[C@H]2CCCCN[C@@H]2C1 (computed, isolated molecules, atoms numbered as in the SMILES, hydrogens last, from a machine-learned potential, ±0.4 kJ/mol):

conformer: shape | ΔE (kJ/mol)
1: C1-C2-C4-C5 -69°; C2-C4-C5-O6 78°; C4-C5-C7-C8 -3°; C1-C2-C12-C13 -67° | 0.0
2: C1-C2-C4-C5 -67°; C2-C4-C5-O6 78°; C4-C5-C7-C8 -4°; C1-C2-C12-C13 56° | 1.0
3: C1-C2-C4-C5 -61°; C2-C4-C5-O6 0°; C4-C5-C7-C8 0°; C1-C2-C12-C13 -65° | 2.8
4: C1-C2-C4-C5 -63°; C2-C4-C5-O6 80°; C4-C5-C7-C8 -3°; C1-C2-C12-C13 -176° | 4.0
5: C1-C2-C4-C5 -63°; C2-C4-C5-O6 6°; C4-C5-C7-C8 -1°; C1-C2-C12-C13 56° | 4.0